# Torsional profiles, computed (gas phase, the rest relaxed at each angle, atoms numbered as in the SMILES, hydrogens last, ±0.4 kJ/mol)

## FC(F)C1C=CC=C1

F1-C2-C4-C5 angle (degrees)	torsional energy (kJ/mol)
-120	23.2
-60	7.8
0	29.9
60	7.8
120	23.2
180	0.0

## C=C(F)/C=C/CC

C4-C5-C6-C7 angle (degrees)	torsional energy (kJ/mol)
-120	0.0
-60	8.4
0	0.0
60	8.4
120	0.0
180	8.1

## CN(C)[C@@H]1CC1=O

C1-N2-C4-C5 angle (degrees)	torsional energy (kJ/mol)
-120	22.9
-60	10.6
0	20.6
60	15.1
120	9.1
180	10.1

## CC(=O)/C=C/C(C)(C)C

C4-C5-C6-C7 angle (degrees)	torsional energy (kJ/mol)
-120	0.0
-60	8.4
0	0.0
60	8.4
120	0.0
180	8.3